# Enthalpies of isomers, computed (gas phase, 298.15 K, ±1 kJ/mol)

## C6H9N5

isomer: enthalpy above the lowest of these (kJ/mol)
N[C@@H](c1ccnnn1)[C@H]1CN1: 0.0
N[C@@H](c1ccnnn1)[C@@H]1CN1: 0.8

## C9H10N2O3

CO[C@@H]1N[C@H]1c1ccc([N+](=O)[O-])cc1: 0.0
CO[C@@H]1N[C@@H]1c1ccc([N+](=O)[O-])cc1: 0.3

## C6H13NO2S3

CS[C@@H]1C[C@@H](S(N)(=O)=O)CCS1: 0.0
CS[C@@H]1C[C@H](S(N)(=O)=O)CCS1: 6.2

## C8H13N3O4

COC(=O)[C@@H]1C[C@H](C(N)=O)[C@@H](C(N)=O)N1: 0.0
COC(=O)[C@@H]1C[C@@H](C(N)=O)[C@H](C(N)=O)N1: 13.0
COC(=O)[C@@H]1C[C@H](C(N)=O)[C@H](C(N)=O)N1: 18.6
COC(=O)[C@@H]1C[C@@H](C(N)=O)[C@@H](C(N)=O)N1: 23.0

## C14H16O

CO[C@H]1C=C[C@@H](Cc2ccccc2)C=C1: 0.0
CO[C@H]1C=C[C@H](Cc2ccccc2)C=C1: 4.1

## C3H6O3

C[C@@H](O)C(=O)O: 0.0
CC(O)(O)C=O: 65.7
O=C(CO)CO: 94.1
O=C[C@@H](O)CO: 104.7